Conformers (computed, gas phase, atoms numbered as in the SMILES, hydrogens last, ±0.4 kJ/mol)

O=C(NC(F)(F)F)[C@@H]1O[C@@]1(F)C(=O)OC(F)(F)C[C@H](O)/C=N/O:

conformer  shape                                                                                                                              energy above the lowest (kJ/mol)
1          O1-C2-N3-C4 -4°; C2-N3-C4-F5 63°; O1-C2-C8-O9 -178°; O9-C10-C12-O13 -137°; C10-C12-O14-C15 173°; hydrogen bond O20-H···N22 2.02 Å  0.00
2          O1-C2-N3-C4 -3°; C2-N3-C4-F5 61°; O1-C2-C8-O9 -179°; O9-C10-C12-O13 48°; C10-C12-O14-C15 179°; hydrogen bond O20-H···N22 2.03 Å    6.63
3          O1-C2-N3-C4 -4°; C2-N3-C4-F5 -179°; O1-C2-C8-O9 180°; O9-C10-C12-O13 43°; C10-C12-O14-C15 179°; hydrogen bond O20-H···N22 2.03 Å   6.67
4          O1-C2-N3-C4 -2°; C2-N3-C4-F5 62°; O1-C2-C8-O9 -176°; O9-C10-C12-O13 48°; C10-C12-O14-C15 -179°; hydrogen bond O20-H···N22 2.02 Å   7.75
5          O1-C2-N3-C4 -4°; C2-N3-C4-F5 62°; O1-C2-C8-O9 -179°; O9-C10-C12-O13 45°; C10-C12-O14-C15 -180°; hydrogen bond O20-H···N22 2.02 Å   8.07

O=C(NC(F)(F)F)[C@@H]1O[C@]1(F)C(=O)OC(F)(F)C[C@@H](O)/C=N/O:

conformer  shape                                                                                                                              energy above the lowest (kJ/mol)
1          O1-C2-N3-C4 -7°; C2-N3-C4-F5 -180°; O1-C2-C8-O9 -173°; O9-C10-C12-O13 145°; C10-C12-O14-C15 173°; hydrogen bond O23-H···O1 2.03 Å  0.00
2          O1-C2-N3-C4 -9°; C2-N3-C4-F5 64°; O1-C2-C8-O9 -172°; O9-C10-C12-O13 -18°; C10-C12-O14-C15 -170°; hydrogen bond N3-H···O13 2.24 Å   12.76
3          O1-C2-N3-C4 -9°; C2-N3-C4-F5 65°; O1-C2-C8-O9 178°; O9-C10-C12-O13 -8°; C10-C12-O14-C15 179°; hydrogen bond O20-H···N22 2.04 Å     14.34
4          O1-C2-N3-C4 -12°; C2-N3-C4-F5 -58°; O1-C2-C8-O9 178°; O9-C10-C12-O13 -10°; C10-C12-O14-C15 174°                                    17.02
5          O1-C2-N3-C4 -8°; C2-N3-C4-F5 64°; O1-C2-C8-O9 176°; O9-C10-C12-O13 7°; C10-C12-O14-C15 170°; hydrogen bond O20-H···N22 2.05 Å      18.95

O=C(NC(F)(F)F)N(C(=O)c1cn[nH]n1)c1nnon1:

conformer  shape                                                                                                                       energy above the lowest (kJ/mol)
1          O1-C2-N3-C4 2°; C2-N3-C4-F5 179°; O1-C2-N8-C9 -179°; C2-N8-C9-O10 5°; N8-C9-C11-C12 -171°; hydrogen bond N3-H···O10 1.81 Å  0.00
2          O1-C2-N3-C4 -6°; C2-N3-C4-F5 63°; O1-C2-N8-C9 -4°; C2-N8-C9-O10 122°; N8-C9-C11-C12 168°; hydrogen bond N3-H···N20 1.98 Å   25.77
3          O1-C2-N3-C4 -6°; C2-N3-C4-F5 64°; O1-C2-N8-C9 -5°; C2-N8-C9-O10 118°; N8-C9-C11-C12 171°; hydrogen bond N3-H···N17 1.96 Å   30.69
4          O1-C2-N3-C4 -5°; C2-N3-C4-F5 -177°; O1-C2-N8-C9 7°; C2-N8-C9-O10 122°; N8-C9-C11-C12 -13°; hydrogen bond N3-H···N20 1.96 Å  35.61

O=C(NC(F)(F)F)Oc1nnon1:

conformer  shape                                                                                                    energy above the lowest (kJ/mol)
1          O1-C2-N3-C4 1°; C2-N3-C4-F5 179°; O1-C2-O8-C9 -5°; C2-O8-C9-N10 -75°                                     0.00
2          O1-C2-N3-C4 -180°; C2-N3-C4-F5 180°; O1-C2-O8-C9 -4°; C2-O8-C9-N10 -76°                                  2.96
3          O1-C2-N3-C4 0°; C2-N3-C4-F5 -61°; O1-C2-O8-C9 179°; C2-O8-C9-N10 -176°; hydrogen bond N3-H···N13 1.92 Å  14.68